Computed reaction thermochemistry (isolated molecules, 298.15 K, machine-learned potential, ±0.8 kcal/mol):

reaction,type,ΔH (kcal/mol),Gibbs energy of reaction (kcal/mol)
CSc1cccc(NCc2ccccc2)c1 + hydrogen peroxide (OO) = CS(=O)c1cccc(NCc2ccccc2)c1 + water (O),oxidation of the sulfur atom with hydrogen peroxide,-50.7,-49.3
CSc1cccc(NCc2ccccc2)c1 + chlorine (ClCl) = ClCSc1cccc(NCc2ccccc2)c1 + hydrogen chloride (Cl),chlorination of a saturated carbon,-27.0,-26.1
CSc1cccc(NCc2ccccc2)c1 + chlorine (ClCl) = CSc1cccc(NCc2ccccc2)c1Cl + hydrogen chloride (Cl),chlorination of the aromatic ring,-28.2,-27.8
CSc1cccc(NCc2ccccc2)c1 + methane (C) = CNc1cccc(SC)c1 + toluene (Cc1ccccc1),exchange of groups with methane,5.9,1.8
CSc1cccc(NCc2ccccc2)c1 + chlorine (ClCl) = CSc1cccc(NC(Cl)c2ccccc2)c1 + hydrogen chloride (Cl),chlorination of a saturated carbon,-31.6,-31.4
CSc1cccc(NCc2ccccc2)c1 + chlorine (ClCl) = CSc1cc(Cl)cc(NCc2ccccc2)c1 + hydrogen chloride (Cl),chlorination of the aromatic ring,-29.8,-29.1
CSc1cccc(NCc2ccccc2)c1 + nitric acid (O[N+](=O)[O-]) = CSc1cccc(NCc2ccccc2[N+](=O)[O-])c1 + water (O),nitration of the aromatic ring with nitric acid,-27.7,-25.9
CSc1cccc(NCc2ccccc2)c1 + nitric acid (O[N+](=O)[O-]) = CSc1cc(NCc2ccccc2)ccc1[N+](=O)[O-] + water (O),nitration of the aromatic ring with nitric acid,-25.7,-24.8
C=CC(CS)CCN(C)C + hydrogen ([H][H]) = CCC(CS)CCN(C)C,hydrogenation of the C=C bond,-29.6,-20.3
C=CC(CS)CCN(C)C + hydrogen chloride (Cl) = CC(Cl)C(CS)CCN(C)C,addition of hydrogen chloride to the C=C bond,-18.1,-6.5
C=CC(CS)CCN(C)C + hydrogen bromide (Br) = CN(C)CCC(CS)CCBr,addition of hydrogen bromide to the C=C bond,-16.2,-4.5
C=CC(CS)CCN(C)C + water (O) = CN(C)CCC(CS)CCO,addition of water to the C=C bond,-7.6,5.3
C=CC(CS)CCN(C)C + chlorine (ClCl) = C=CC(CCN(C)C)C(S)Cl + hydrogen chloride (Cl),chlorination of a saturated carbon,-28.5,-27.4
C=CC(CS)CCN(C)C + chlorine (ClCl) = C=CC(CS)CCN(C)CCl + hydrogen chloride (Cl),chlorination of a saturated carbon,-33.2,-32.3
C=CC(CS)CCN(C)C + hydrogen chloride (Cl) = CN(C)CCC(CS)CCCl,addition of hydrogen chloride to the C=C bond,-13.6,-2.4
C=CC(CS)CCN(C)C + bromine (BrBr) = CN(C)CCC(CS)C(Br)CBr,addition of bromine to the C=C bond,-31.1,-18.3